## Electron affinities of radicals, computed (isolated molecules, 298.15 K, machine-learned potential, ±0.02 eV)

| radical | anion | electron affinity (eV) |
| --- | --- | --- |
| CC(C)CC[C](Cl)C(=O)O | CC(C)CC[C-](Cl)C(=O)O | 1.888 |
| CC(C)CCC(Cl)C([O])=O | CC(C)CCC(Cl)C(=O)[O-] | 3.859 |
| CC(Cl)C[CH]C#N | CC(Cl)C[CH-]C#N | 1.846 |
| CC(Cl)CCC[NH] | CC(Cl)CCC[NH-] | 0.981 |